Calculated reaction enthalpies from bond strengths (isolated molecules, 298.15 K, bond dissociation enthalpies in kJ/mol, ±2 kJ/mol):

FC(F)(F)COc1ccccc1 + Br → FC(F)(F)CBr + Oc1ccccc1: ΔH -16 kJ/mol
  broken: C-O in FC(F)(F)COc1ccccc1 274, Br-H in Br 365
  formed: C-Br in FC(F)(F)CBr 288, O-H in Oc1ccccc1 367